## Bonds broken and formed (computed, gas phase, 298.15 K, bond dissociation enthalpies in kJ/mol, from a machine-learned potential, ±1.9 kJ/mol)

C=C(C#CC)C1CO1 + hydrogen, [H][H] -> C=CC#CC + ethylene oxide, C1CO1
Broken: C-C in C=C(C#CC)C1CO1 407.7, H-H in hydrogen, [H][H] 435.4
Formed: C-H in C=CC#CC 420.3, C-H in ethylene oxide, C1CO1 434.8
ΔH = 843.1 - 855.1 = -12.0 kJ/mol